Calculated enthalpies of isomers of C15H9NOS (isolated molecules, 298.15 K, machine-learned potential, ±0.8 kcal/mol):

| isomer | ΔH relative to the lowest isomer listed (kcal/mol) |
| --- | --- |
| N#Cc1ccc(-c2ccc(-c3cccs3)o2)cc1 | 0.0 |
| C#Cc1ccccc1Oc1ccc2scnc2c1 | 26.1 |